**Enthalpies of homolysis of CC(=O)OCC(Cl)CCC=O (computed, isolated molecules, 298.15 K, machine-learned potential, ±2 kJ/mol)**

bond: radicals formed | enthalpy of homolysis (kJ/mol)
C-C: methyl radical, [CH3] + O=[C]OCC(Cl)CCC=O | 400
C-O: acetyl radical, C[C]=O + [O]CC(Cl)CCC=O | 419
C-O: CC([O])=O + [CH2]C(Cl)CCC=O | 370
C-C: [CH2]OC(C)=O + O=CCC[CH]Cl | 369
C-Cl: CC(=O)OC[CH]CCC=O + chlorine atom, [Cl] | 361
C-C: CC(=O)OC[CH]Cl + [CH2]CC=O | 375
C-C: [CH2]C(Cl)COC(C)=O + [CH2]C=O | 352
C-C: [CH2]CC(Cl)COC(C)=O + formyl radical, [CH]=O | 356
C-H: [CH2]C(=O)OCC(Cl)CCC=O + hydrogen atom, [H] | 416
C-H: CC(=O)O[CH]C(Cl)CCC=O + hydrogen atom, [H] | 408
C-H: CC(=O)OC[C](Cl)CCC=O + hydrogen atom, [H] | 409
C-H: CC(=O)OCC(Cl)[CH]CC=O + hydrogen atom, [H] | 417
C-H: CC(=O)OCC(Cl)C[CH]C=O + hydrogen atom, [H] | 387
C-H: CC(=O)OCC(Cl)CC[C]=O + hydrogen atom, [H] | 379